**Tautomers, calculated (isolated molecules, 298.15 K, ±1.9 kJ/mol)**

tautomer A,tautomer B,ΔH (A to B) (kJ/mol),ΔG (A to B) (kJ/mol)
CC(C)(C)C(C=O)Cc1ccccc1,CC(C)(C)C(=CO)Cc1ccccc1,30,32
CC(C)(C)CC(Br)C=O,CC(C)(C)CC(Br)=CO,19,20
CC(C)(C)CC(C=O)CCO,CC(C)(C)CC(=CO)CCO,19,20
CC(C)(C)CC(Cl)C=O,CC(C)(C)CC(Cl)=CO,13,15